**Calculated electron affinities of radicals (isolated molecules, 298.15 K, machine-learned potential, ±0.03 eV)**

radical,anion,electron affinity (eV)
N#C[C]1CCCC(N)O1,N#C[C-]1CCCC(N)O1,1.219
[NH]c1ccc(CCCO)cc1,[NH-]c1ccc(CCCO)cc1,1.753
[CH2]C(=O)Nc1c[nH]c2cc(OC(C)=O)ccc12,[CH2-]C(=O)Nc1c[nH]c2cc(OC(C)=O)ccc12,1.823
Nc1ccc(CCC[O])cc1,Nc1ccc(CCC[O-])cc1,2.007
CC(C)(C)c1nc(C(O)c2ccncc2)cc2[nH]nc(C=N[O])c12,CC(C)(C)c1nc(C(O)c2ccncc2)cc2[nH]nc(C=N[O-])c12,2.245
[CH2]C(=O)Oc1ccc2c(NC(C)=O)c[nH]c2c1,[CH2-]C(=O)Oc1ccc2c(NC(C)=O)c[nH]c2c1,2.246
CC(=O)[N]c1c[nH]c2cc(OC(C)=O)ccc12,CC(=O)[N-]c1c[nH]c2cc(OC(C)=O)ccc12,2.437
CC(=O)NC1=C[N]c2cc(OC(C)=O)ccc21,CC(=O)Nc1c[n-]c2cc(OC(C)=O)ccc12,2.757
CSC(=O)C=CC(O)C[O],CSC(=O)C=CC(O)C[O-],2.866
CSC(=O)C=CC([O])CO,CSC(=O)C=CC([O-])CO,3.015
CC(C)(C)c1nc(C([O])c2ccncc2)cc2[nH]nc(C=NO)c12,CC(C)(C)c1nc(C([O-])c2ccncc2)cc2[nH]nc(C=NO)c12,3.225
CC(C)(C)c1nc(C(O)c2ccncc2)cc2c1C(C=NO)=N[N]2,CC(C)(C)c1nc(C(O)c2ccncc2)cc2[n-]nc(C=NO)c12,3.885